Vibrations of O=C(O)Cc1ccc([C@H]2CO2)o1, C8H8O4, computed (isolated molecules, harmonic)

Harmonic vibrations (cm^-1): 36, 39, 49, 91, 145, 164, 269, 302, 361, 416, 456, 521, 609, 646, 656, 661, 693, 787, 811, 859, 869, 886, 894, 934, 978, 992, 1029, 1040, 1098, 1156, 1158, 1173, 1194, 1232, 1242, 1266, 1281, 1320, 1384, 1411, 1450, 1454, 1526, 1626, 1667, 1830, 3067, 3116, 3116, 3146, 3218, 3260, 3277, 3775
Zero-point energy: 95.3 kcal/mol
Entropy at 298.15 K (vibrations below 60 cm^-1 counted as 60): 438.3 J/(mol K)
Rotational constants (GHz): 2.368, 0.461, 0.421